# Bond lengths and angles, computed (isolated molecules, atoms numbered as in the SMILES, hydrogens last)

## CCC(OC)(OC)B(O)O

{"bond": "C1-C2", "length_angstrom": 1.521}
{"bond": "C2-C3", "length_angstrom": 1.522}
{"bond": "C3-O4", "length_angstrom": 1.430}
{"bond": "O4-C5", "length_angstrom": 1.418}
{"bond": "C3-O6", "length_angstrom": 1.412}
{"bond": "O6-C7", "length_angstrom": 1.415}
{"bond": "C3-B8", "length_angstrom": 1.607}
{"bond": "B8-O9", "length_angstrom": 1.357}
{"bond": "B8-O10", "length_angstrom": 1.355}

{"angle": "C1-C2-C3", "value_degrees": 112.8}
{"angle": "C2-C3-O4", "value_degrees": 112.4}
{"angle": "C2-C3-O6", "value_degrees": 105.2}
{"angle": "C2-C3-B8", "value_degrees": 111.8}
{"angle": "O4-C3-O6", "value_degrees": 110.5}
{"angle": "O4-C3-B8", "value_degrees": 104.0}
{"angle": "O6-C3-B8", "value_degrees": 113.1}
{"angle": "C3-O4-C5", "value_degrees": 115.4}
{"angle": "C3-O6-C7", "value_degrees": 113.9}
{"angle": "C3-B8-O9", "value_degrees": 118.5}
{"angle": "C3-B8-O10", "value_degrees": 120.7}
{"angle": "O9-B8-O10", "value_degrees": 120.8}

## CCC(OC)(OC)c1cccs1

{"bond": "C1-C2", "length_angstrom": 1.520}
{"bond": "C2-C3", "length_angstrom": 1.527}
{"bond": "C3-O4", "length_angstrom": 1.409}
{"bond": "O4-C5", "length_angstrom": 1.420}
{"bond": "C3-O6", "length_angstrom": 1.411}
{"bond": "O6-C7", "length_angstrom": 1.417}
{"bond": "C3-C8", "length_angstrom": 1.508}
{"bond": "C8:C9", "length_angstrom": 1.368}
{"bond": "C9:C10", "length_angstrom": 1.421}
{"bond": "C10:C11", "length_angstrom": 1.367}
{"bond": "C11:S12", "length_angstrom": 1.710}
{"bond": "S12:C8", "length_angstrom": 1.714}

{"angle": "C1-C2-C3", "value_degrees": 113.2}
{"angle": "C2-C3-O4", "value_degrees": 104.9}
{"angle": "C2-C3-O6", "value_degrees": 112.9}
{"angle": "C2-C3-C8", "value_degrees": 111.4}
{"angle": "O4-C3-O6", "value_degrees": 111.4}
{"angle": "O4-C3-C8", "value_degrees": 111.3}
{"angle": "O6-C3-C8", "value_degrees": 105.1}
{"angle": "C3-O4-C5", "value_degrees": 114.7}
{"angle": "C3-O6-C7", "value_degrees": 115.1}
{"angle": "C3-C8-C9", "value_degrees": 126.6}
{"angle": "C3-C8-S12", "value_degrees": 122.0}
{"angle": "C9-C8-S12", "value_degrees": 111.4}
{"angle": "C8-C9-C10", "value_degrees": 112.7}
{"angle": "C9-C10-C11", "value_degrees": 112.1}